Enthalpies of homolysis (calculated, isolated molecules, 298.15 K, from a machine-learned potential, ±2 kJ/mol):

CCCC(O)CC(=O)N=[N+]=[N-]

{"bond": "C-C", "radicals_formed": "methyl radical ([CH3]) + [CH2]CC(O)CC(=O)N=[N+]=[N-]", "enthalpy_of_homolysis_kj_per_mol": 372}
{"bond": "C-C", "radicals_formed": "ethyl radical ([CH2]C) + [CH2]C(O)CC(=O)N=[N+]=[N-]", "enthalpy_of_homolysis_kj_per_mol": 374}
{"bond": "C-C", "radicals_formed": "[CH2]CC + [N-]=[N+]=NC(=O)C[CH]O", "enthalpy_of_homolysis_kj_per_mol": 361}
{"bond": "C-O", "radicals_formed": "CCC[CH]CC(=O)N=[N+]=[N-] + hydroxyl radical ([OH])", "enthalpy_of_homolysis_kj_per_mol": 407}
{"bond": "C-C", "radicals_formed": "CCC[CH]O + [CH2]C(=O)N=[N+]=[N-]", "enthalpy_of_homolysis_kj_per_mol": 351}
{"bond": "C-C", "radicals_formed": "[CH2]C(O)CCC + [N-]=[N+]=N[C]=O", "enthalpy_of_homolysis_kj_per_mol": 386}
{"bond": "C-N", "radicals_formed": "CCCC(O)C[C]=O + [N]=[N+]=[N-]", "enthalpy_of_homolysis_kj_per_mol": 329}
{"bond": "C-H", "radicals_formed": "[CH2]CCC(O)CC(=O)N=[N+]=[N-] + hydrogen atom ([H])", "enthalpy_of_homolysis_kj_per_mol": 427}
{"bond": "C-H", "radicals_formed": "C[CH]CC(O)CC(=O)N=[N+]=[N-] + hydrogen atom ([H])", "enthalpy_of_homolysis_kj_per_mol": 412}
{"bond": "C-H", "radicals_formed": "CC[CH]C(O)CC(=O)N=[N+]=[N-] + hydrogen atom ([H])", "enthalpy_of_homolysis_kj_per_mol": 418}
{"bond": "C-H", "radicals_formed": "CCC[C](O)CC(=O)N=[N+]=[N-] + hydrogen atom ([H])", "enthalpy_of_homolysis_kj_per_mol": 394}
{"bond": "O-H", "radicals_formed": "CCCC([O])CC(=O)N=[N+]=[N-] + hydrogen atom ([H])", "enthalpy_of_homolysis_kj_per_mol": 453}
{"bond": "C-H", "radicals_formed": "CCCC(O)[CH]C(=O)N=[N+]=[N-] + hydrogen atom ([H])", "enthalpy_of_homolysis_kj_per_mol": 398}

CS(=O)(=O)c1cccc2ccc(C=O)cc12

{"bond": "C-S", "radicals_formed": "methyl radical ([CH3]) + O=Cc1ccc2cccc([S](=O)=O)c2c1", "enthalpy_of_homolysis_kj_per_mol": 303}
{"bond": "C-S", "radicals_formed": "C[S](=O)=O + O=Cc1ccc2ccc[c]c2c1", "enthalpy_of_homolysis_kj_per_mol": 342}
{"bond": "C-C", "radicals_formed": "CS(=O)(=O)c1cccc2cc[c]cc12 + formyl radical ([CH]=O)", "enthalpy_of_homolysis_kj_per_mol": 415}
{"bond": "C-H", "radicals_formed": "[CH2]S(=O)(=O)c1cccc2ccc(C=O)cc12 + hydrogen atom ([H])", "enthalpy_of_homolysis_kj_per_mol": 437}
{"bond": "C-H", "radicals_formed": "CS(=O)(=O)c1[c]ccc2ccc(C=O)cc12 + hydrogen atom ([H])", "enthalpy_of_homolysis_kj_per_mol": 480}
{"bond": "C-H", "radicals_formed": "CS(=O)(=O)c1c[c]cc2ccc(C=O)cc12 + hydrogen atom ([H])", "enthalpy_of_homolysis_kj_per_mol": 475}
{"bond": "C-H", "radicals_formed": "CS(=O)(=O)c1cc[c]c2ccc(C=O)cc12 + hydrogen atom ([H])", "enthalpy_of_homolysis_kj_per_mol": 475}
{"bond": "C-H", "radicals_formed": "CS(=O)(=O)c1cccc2[c]cc(C=O)cc12 + hydrogen atom ([H])", "enthalpy_of_homolysis_kj_per_mol": 474}
{"bond": "C-H", "radicals_formed": "CS(=O)(=O)c1cccc2c[c]c(C=O)cc12 + hydrogen atom ([H])", "enthalpy_of_homolysis_kj_per_mol": 482}
{"bond": "C-H", "radicals_formed": "CS(=O)(=O)c1cccc2ccc([C]=O)cc12 + hydrogen atom ([H])", "enthalpy_of_homolysis_kj_per_mol": 383}
{"bond": "C-H", "radicals_formed": "CS(=O)(=O)c1cccc2ccc(C=O)[c]c12 + hydrogen atom ([H])", "enthalpy_of_homolysis_kj_per_mol": 475}

C#CC(CC(C)=O)C(=O)NCCl

{"bond": "C-C", "radicals_formed": "[C]#C + CC(=O)C[CH]C(=O)NCCl", "enthalpy_of_homolysis_kj_per_mol": 499}
{"bond": "C-C", "radicals_formed": "C#C[CH]C(=O)NCCl + [CH2]C(C)=O", "enthalpy_of_homolysis_kj_per_mol": 295}
{"bond": "C-C", "radicals_formed": "C#CC([CH2])C(=O)NCCl + acetyl radical (C[C]=O)", "enthalpy_of_homolysis_kj_per_mol": 358}
{"bond": "C-C", "radicals_formed": "C#CC(C[C]=O)C(=O)NCCl + methyl radical ([CH3])", "enthalpy_of_homolysis_kj_per_mol": 360}
{"bond": "C-C", "radicals_formed": "C#C[CH]CC(C)=O + O=[C]NCCl", "enthalpy_of_homolysis_kj_per_mol": 329}
{"bond": "C-N", "radicals_formed": "C#CC([C]=O)CC(C)=O + [NH]CCl", "enthalpy_of_homolysis_kj_per_mol": 415}
{"bond": "C-N", "radicals_formed": "C#CC(CC(C)=O)C([NH])=O + [CH2]Cl", "enthalpy_of_homolysis_kj_per_mol": 404}
{"bond": "C-Cl", "radicals_formed": "C#CC(CC(C)=O)C(=O)N[CH2] + chlorine atom ([Cl])", "enthalpy_of_homolysis_kj_per_mol": 325}
{"bond": "C-H", "radicals_formed": "[C]#CC(CC(C)=O)C(=O)NCCl + hydrogen atom ([H])", "enthalpy_of_homolysis_kj_per_mol": 559}
{"bond": "C-H", "radicals_formed": "C#C[C](CC(C)=O)C(=O)NCCl + hydrogen atom ([H])", "enthalpy_of_homolysis_kj_per_mol": 351}
{"bond": "C-H", "radicals_formed": "C#CC([CH]C(C)=O)C(=O)NCCl + hydrogen atom ([H])", "enthalpy_of_homolysis_kj_per_mol": 390}
{"bond": "C-H", "radicals_formed": "C#CC(CC([CH2])=O)C(=O)NCCl + hydrogen atom ([H])", "enthalpy_of_homolysis_kj_per_mol": 405}
{"bond": "N-H", "radicals_formed": "C#CC(CC(C)=O)C(=O)[N]CCl + hydrogen atom ([H])", "enthalpy_of_homolysis_kj_per_mol": 462}
{"bond": "C-H", "radicals_formed": "C#CC(CC(C)=O)C(=O)N[CH]Cl + hydrogen atom ([H])", "enthalpy_of_homolysis_kj_per_mol": 397}